# Electron affinities of radicals (calculated, isolated molecules, 298.15 K, ±2 kJ/mol)

{"radical": "[CH2]C(=O)NCC(=O)OC(=O)CC(N)=O", "anion": "[CH2-]C(=O)NCC(=O)OC(=O)CC(N)=O", "electron_affinity_kj_per_mol": 267.3}
{"radical": "CC(=O)[N]CC(=O)OC(=O)CC(N)=O", "anion": "CC(=O)[N-]CC(=O)OC(=O)CC(N)=O", "electron_affinity_kj_per_mol": 386.2}
{"radical": "CC(=O)N[CH]C(=O)OC(=O)CC(N)=O", "anion": "CC(=O)N[CH-]C(=O)OC(=O)CC(N)=O", "electron_affinity_kj_per_mol": 250.8}
{"radical": "CC(=O)NCC(=O)OC(=O)[CH]C(N)=O", "anion": "CC(=O)NCC(=O)OC(=O)[CH-]C(N)=O", "electron_affinity_kj_per_mol": 363.1}
{"radical": "CC(=O)NCC(=O)OC(=O)CC([NH])=O", "anion": "CC(=O)NCC(=O)OC(=O)CC([NH-])=O", "electron_affinity_kj_per_mol": 394.6}